Deprotonation enthalpies (calculated, isolated molecules, 298.15 K, from a machine-learned potential, ±0.6 kcal/mol)

**O=C(Cc1ccc(C(F)(F)F)cc1)OO**

{"ion_formed": "O=C([CH-]c1ccc(C(F)(F)F)cc1)OO", "atom": "C", "deprotonation_enthalpy_kcal_per_mol": 332.8}
{"ion_formed": "O=C(Cc1ccc(C(F)(F)F)cc1)O[O-]", "atom": "O", "deprotonation_enthalpy_kcal_per_mol": 343.5}

**O=C(Cc1ccccc1)OO**

{"ion_formed": "O=C([CH-]c1ccccc1)OO", "atom": "C", "deprotonation_enthalpy_kcal_per_mol": 342.3}
{"ion_formed": "O=C(Cc1ccccc1)O[O-]", "atom": "O", "deprotonation_enthalpy_kcal_per_mol": 349.5}